Deprotonation enthalpies of CP(C)C#CCN (computed, gas phase, 298.15 K, from a machine-learned potential, ±0.019 eV)

| ion formed | atom | deprotonation enthalpy (eV) |
| --- | --- | --- |
| CP(C)C#CC[NH-] | N | 16.879 |